**Calculated geometry (gas phase, Å, at the energy minimum)**

C=Cc1cc2ccc(C)c(Cl)c2cc1N(C[C@@H](C)F)NC(=O)O, C17H18ClFN2O2

Rotational constants (GHz): 0.334, 0.156, 0.131

41
C=Cc1cc2ccc(C)c(Cl)c2cc1N(C[C@@H](C)F)NC(=O)O C17H18ClFN2O2
H -1.873 2.015 -4.289
O 0.934 2.552 1.120
C -1.212 -1.898 2.240
H 3.627 1.953 -1.543
C -1.977 1.590 -3.302
H 0.923 -0.535 1.234
C -2.451 -3.256 3.959
H 0.334 4.666 0.472
H -3.089 -0.387 -1.656
C -3.473 -1.733 0.637
Cl 0.199 -2.012 3.245
N 1.115 2.218 -1.137
H -3.441 -3.687 4.087
O 0.471 4.199 -0.359
F 3.574 0.266 -2.610
H -2.908 1.762 -2.778
H 5.170 1.025 0.181
H -2.247 -2.597 4.803
H 0.808 2.583 -2.023
C 0.057 -0.522 0.592
H -1.714 -4.058 3.995
C -3.510 -2.411 1.826
C 0.088 0.164 -0.596
H -4.353 -1.673 0.012
C 5.024 0.508 -0.766
C 2.537 0.429 -0.496
C -1.065 0.226 -1.434
H 2.541 -0.660 -0.457
H 5.076 -0.565 -0.592
C -2.372 -2.508 2.662
C -1.122 -1.178 1.019
C -2.285 -1.097 0.212
H -0.049 0.761 -3.278
C -0.987 0.884 -2.748
H 2.679 0.818 0.518
C 0.836 2.944 -0.016
C 3.689 0.880 -1.363
H 5.827 0.791 -1.443
C -2.217 -0.393 -1.013
H -4.425 -2.891 2.148
N 1.258 0.829 -1.062

C=Cc1cc2ccc(CN)cc2c(N)n1, C12H13N3

Rotational constants (GHz): 1.453, 0.348, 0.282

28
C=Cc1cc2ccc(CN)cc2c(N)n1 C12H13N3
H -4.387 0.559 0.665
C 2.617 0.592 -0.249
N -4.081 -1.382 -0.203
C -0.624 1.780 1.141
H 2.037 2.347 0.817
N 2.267 -0.615 -0.785
H -0.341 2.728 1.577
H -2.671 1.957 1.692
C 4.020 0.994 -0.372
H -0.052 -2.730 -0.911
N 0.705 -2.204 -1.309
C 1.718 1.404 0.394
C -3.748 -0.328 0.748
H -3.905 -0.730 1.752
H 1.519 -2.752 -1.531
C 1.020 -1.005 -0.705
C -1.362 -0.655 -0.005
C -0.017 -0.232 -0.073
C 0.365 0.998 0.498
H 4.274 1.951 0.069
C -1.923 1.346 1.202
H -1.679 -1.584 -0.455
H 5.982 0.621 -1.036
H -4.106 -1.008 -1.143
C -2.311 0.114 0.628
H 4.719 -0.686 -1.422
H -5.001 -1.749 -0.007
C 4.963 0.268 -0.979

C=Cc1cc2ccccc2cc1OC#C[C@@H]1CN[C@H](O)[C@@H]1C#N, C19H16N2O2

Rotational constants (GHz): 0.428, 0.142, 0.110

39
C=Cc1cc2ccccc2cc1OC#C[C@@H]1CN[C@H](O)[C@@H]1C#N C19H16N2O2
H -1.327 -1.494 -4.357
H -0.826 0.038 -3.616
C 3.106 1.446 3.319
C 2.113 -3.804 3.407
H -4.010 0.148 -1.566
H 3.157 -1.245 3.488
C 1.781 -3.226 2.249
C -2.269 1.288 -1.553
H -3.105 -1.760 -2.722
H 3.797 1.069 4.061
O 0.068 -2.204 0.371
H -4.622 0.681 -3.779
H 1.547 -3.848 1.396
C 0.663 0.094 0.840
N -1.549 2.078 -1.112
C -3.558 0.843 -3.618
H 0.614 2.773 0.653
H 2.184 -4.879 3.487
H -0.030 0.459 0.096
H 3.567 3.492 3.685
C 2.976 2.795 3.108
C 1.430 1.014 1.596
O -3.402 2.228 -3.792
C 2.334 0.523 2.571
C 2.071 3.281 2.138
C 1.688 -1.774 2.046
C 2.442 -0.874 2.765
C -3.146 0.316 -2.205
C 0.805 -1.241 1.071
C 1.313 2.411 1.396
H -2.522 0.537 -5.358
C -1.479 -1.432 -1.443
C -2.366 -0.987 -2.508
H -2.534 2.502 -3.477
C -0.728 -1.777 -0.568
C -1.682 -0.617 -3.822
H 2.304 -3.225 4.300
N -2.781 0.022 -4.530
H 1.977 4.346 1.983